**Computed reaction energies (isolated molecules, 298.15 K, from a machine-learned potential, ±0.02 eV)**

| reaction | heat of reaction (eV) |
| --- | --- |
| C#CCNC(=O)C(N)N + [H][H] (hydrogen) → C=CCNC(=O)C(N)N | -1.835 |
| C#CCNC(=O)C(N)N + ClCl (chlorine) → C#CC(Cl)NC(=O)C(N)N + Cl (hydrogen chloride) | -1.206 |
| C#CCNC(=O)C(N)N + O (water) → C#CCN (aminomethylacetylene) + NC(N)C(=O)O | 0.318 |
| C#CCNC(=O)C(N)N + C (methane) → C#C (acetylene) + CCNC(=O)C(N)N | 0.165 |
| C=CC1CCN(S)C1 + [H][H] (hydrogen) → CCC1CCN(S)C1 | -1.311 |
| C=CC1CCN(S)C1 + O (water) → OCCC1CCN(S)C1 | -0.416 |
| C=CC1CCN(S)C1 + O (water) → CC(O)C1CCN(S)C1 | -0.542 |
| C=CC1CCN(S)C1 + Cl (hydrogen chloride) → CC(Cl)C1CCN(S)C1 | -0.779 |